## Proton affinities, calculated (isolated molecules, 298.15 K, from a machine-learned potential, ±1.9 kJ/mol)

### CSC(=O)CC(F)F

ion formed         atom  proton affinity (kJ/mol)
CSC(=[OH+])CC(F)F  O     800.3
C[SH+]C(=O)CC(F)F  S     771.6

### CSC(=O)CC1CC1

ion formed         atom  proton affinity (kJ/mol)
CSC(=[OH+])CC1CC1  O     862.0
C[SH+]C(=O)CC1CC1  S     803.0